Conformers, computed (gas phase, atoms numbered as in the SMILES, hydrogens last, machine-learned potential, ±0.1 kcal/mol):

O=S(=O)(Nc1ccc(Br)cc1Nc1cnc(S)s1)[C@@H]1C[C@@H]2C[C@@H]2S1

conformer: shape, ΔE (kcal/mol)
- 1: O1-S2-N4-C5 172°; S2-N4-C5-C6 56°; C10-C11-N12-C13 2°; C11-N12-C13-C14 -104°; N15-C16-S17-H31 2°, 0.00
- 2: O1-S2-N4-C5 -25°; S2-N4-C5-C6 72°; C10-C11-N12-C13 -33°; C11-N12-C13-C14 131°; N15-C16-S17-H31 -2°, 2.11
- 3: O1-S2-N4-C5 -162°; S2-N4-C5-C6 104°; C10-C11-N12-C13 -21°; C11-N12-C13-C14 109°; N15-C16-S17-H31 1°; hydrogen bond N12-H···O3 2.01 Å, 2.40
- 4: O1-S2-N4-C5 53°; S2-N4-C5-C6 109°; C10-C11-N12-C13 1°; C11-N12-C13-C14 -113°; N15-C16-S17-H31 -170°; hydrogen bond N12-H···O1 1.94 Å, 2.41
- 5: O1-S2-N4-C5 172°; S2-N4-C5-C6 55°; C10-C11-N12-C13 123°; C11-N12-C13-C14 135°; N15-C16-S17-H31 165°, 3.13

O=CCNC(=O)c1cccc(C=O)c1

- 1: O1-C2-C3-N4 2°; C2-C3-N4-C5 -173°; C3-N4-C5-O6 -2°; N4-C5-C7-C8 17°; C10-C11-C12-O13 0°, 0.00
- 2: O1-C2-C3-N4 -1°; C2-C3-N4-C5 169°; C3-N4-C5-O6 2°; N4-C5-C7-C8 163°; C10-C11-C12-O13 179°, 0.02
- 3: O1-C2-C3-N4 2°; C2-C3-N4-C5 -172°; C3-N4-C5-O6 -3°; N4-C5-C7-C8 20°; C10-C11-C12-O13 -179°, 0.91
- 4: O1-C2-C3-N4 4°; C2-C3-N4-C5 92°; C3-N4-C5-O6 11°; N4-C5-C7-C8 160°; C10-C11-C12-O13 180°, 1.31

CC(=O)Nc1ccccc1NCc1cc2c[nH]nc2nn1

- 1: C1-C2-N4-C5 173°; C2-N4-C5-C6 -125°; C9-C10-N11-C12 13°; C10-N11-C12-C13 65°; N11-C12-C13-C14 20°; hydrogen bond N11-H···O3 1.99 Å, 0.00
- 2: C1-C2-N4-C5 -174°; C2-N4-C5-C6 12°; C9-C10-N11-C12 -98°; C10-N11-C12-C13 60°; N11-C12-C13-C14 -108°, 1.24
- 3: C1-C2-N4-C5 -170°; C2-N4-C5-C6 25°; C9-C10-N11-C12 68°; C10-N11-C12-C13 57°; N11-C12-C13-C14 -129°; hydrogen bond N4-H···N21 2.08 Å, 1.48
- 4: C1-C2-N4-C5 174°; C2-N4-C5-C6 -131°; C9-C10-N11-C12 7°; C10-N11-C12-C13 -79°; N11-C12-C13-C14 -13°; hydrogen bond N11-H···O3 1.87 Å, 1.50
- 5: C1-C2-N4-C5 178°; C2-N4-C5-C6 -22°; C9-C10-N11-C12 5°; C10-N11-C12-C13 176°; N11-C12-C13-C14 135°, 2.93

F/C(=C/c1ccc(Cl)cc1)C1CC1

- 1: C2-C3-C4-C5 143°; F1-C2-C11-C12 24°, 0.00
- 2: C2-C3-C4-C5 147°; F1-C2-C11-C12 66°, 1.04
- 3: C2-C3-C4-C5 -143°; F1-C2-C11-C12 -139°, 1.08

NC(=O)[C@@H]1CCN(N)C(=O)C1

- 1: H12-N1-C2-O3 2°; N1-C2-C4-C5 123°; C6-N7-N8-H19 -142°; hydrogen bond N8-H···O10 2.12 Å, 0.00
- 2: H12-N1-C2-O3 176°; N1-C2-C4-C5 -119°; C6-N7-N8-H19 -107°, 0.27
- 3: H12-N1-C2-O3 5°; N1-C2-C4-C5 -88°; C6-N7-N8-H19 136°, 0.83
- 4: H12-N1-C2-O3 -5°; N1-C2-C4-C5 58°; C6-N7-N8-H19 -115°, 2.45

C=CO[C@@H](S)/C=C\c1ccco1

- 1: C1-C2-O3-C4 2°; C2-O3-C4-S5 80°; O3-C4-S5-H17 -59°; O3-C4-C6-C7 146°; C6-C7-C8-C9 24°, 0.00
- 2: C1-C2-O3-C4 1°; C2-O3-C4-S5 81°; O3-C4-S5-H17 -61°; O3-C4-C6-C7 148°; C6-C7-C8-C9 -179°, 0.13
- 3: C1-C2-O3-C4 3°; C2-O3-C4-S5 162°; O3-C4-S5-H17 -61°; O3-C4-C6-C7 145°; C6-C7-C8-C9 24°, 0.58
- 4: C1-C2-O3-C4 179°; C2-O3-C4-S5 69°; O3-C4-S5-H17 65°; O3-C4-C6-C7 149°; C6-C7-C8-C9 -179°, 0.80